**Conformers, calculated (isolated molecules, atoms numbered as in the SMILES, hydrogens last, ±0.1 kcal/mol)**

NC(=O)C/N=C\c1ccco1

{"conformer": "1", "shape": "H12-N1-C2-O3 0°; N1-C2-C4-N5 0°; C2-C4-N5-C6 180°; N5-C6-C7-C8 -1°", "energy_above_the_lowest_kcal_per_mol": 0.00}
{"conformer": "2", "shape": "H12-N1-C2-O3 -2°; N1-C2-C4-N5 -2°; C2-C4-N5-C6 179°; N5-C6-C7-C8 -179°", "energy_above_the_lowest_kcal_per_mol": 0.85}
{"conformer": "3", "shape": "H12-N1-C2-O3 -3°; N1-C2-C4-N5 -30°; C2-C4-N5-C6 -89°; N5-C6-C7-C8 18°", "energy_above_the_lowest_kcal_per_mol": 1.66}

CC(C)(C)[C@H]1CCCc2oc(CCC[C@H]3CCCCN3)nc21

{"conformer": "1", "shape": "C1-C2-C5-C6 -60°; O10-C11-C12-C13 -141°; C11-C12-C13-C14 77°; C12-C13-C14-C15 -64°; C13-C14-C15-C16 178°; C14 on C15 equatorial; hydrogen bond N20-H···N21 2.30 Å", "energy_above_the_lowest_kcal_per_mol": 0.00}
{"conformer": "2", "shape": "C1-C2-C5-C6 45°; O10-C11-C12-C13 163°; C11-C12-C13-C14 -68°; C12-C13-C14-C15 163°; C13-C14-C15-C16 177°; C14 on C15 equatorial", "energy_above_the_lowest_kcal_per_mol": 0.64}
{"conformer": "3", "shape": "C1-C2-C5-C6 47°; O10-C11-C12-C13 -63°; C11-C12-C13-C14 -175°; C12-C13-C14-C15 -178°; C13-C14-C15-C16 175°; C14 on C15 equatorial", "energy_above_the_lowest_kcal_per_mol": 2.26}
{"conformer": "4", "shape": "C1-C2-C5-C6 -75°; O10-C11-C12-C13 -87°; C11-C12-C13-C14 -174°; C12-C13-C14-C15 -61°; C13-C14-C15-C16 179°; C14 on C15 equatorial", "energy_above_the_lowest_kcal_per_mol": 2.42}
{"conformer": "5", "shape": "C1-C2-C5-C6 164°; O10-C11-C12-C13 152°; C11-C12-C13-C14 177°; C12-C13-C14-C15 172°; C13-C14-C15-C16 60°; C14 on C15 equatorial", "energy_above_the_lowest_kcal_per_mol": 2.58}

C#CC/C=C(/O)Cc1ccc(F)cc1

{"conformer": "1", "shape": "C2-C3-C4-C5 109°; C4-C5-O6-H19 4°; C4-C5-C7-C8 -105°; C5-C7-C8-C9 67°", "energy_above_the_lowest_kcal_per_mol": 0.00}
{"conformer": "2", "shape": "C2-C3-C4-C5 -92°; C4-C5-O6-H19 -157°; C4-C5-C7-C8 121°; C5-C7-C8-C9 -67°", "energy_above_the_lowest_kcal_per_mol": 0.43}
{"conformer": "3", "shape": "C2-C3-C4-C5 -114°; C4-C5-O6-H19 4°; C4-C5-C7-C8 -96°; C5-C7-C8-C9 -67°", "energy_above_the_lowest_kcal_per_mol": 0.61}
{"conformer": "4", "shape": "C2-C3-C4-C5 115°; C4-C5-O6-H19 -4°; C4-C5-C7-C8 107°; C5-C7-C8-C9 87°", "energy_above_the_lowest_kcal_per_mol": 0.61}

C#CC/C=C(\O)Cc1ccc(F)cc1

{"conformer": "1", "shape": "C2-C3-C4-C5 31°; C4-C5-O6-H19 -11°; C4-C5-C7-C8 0°; C5-C7-C8-C9 -91°", "energy_above_the_lowest_kcal_per_mol": 0.00}
{"conformer": "2", "shape": "C2-C3-C4-C5 -125°; C4-C5-O6-H19 160°; C4-C5-C7-C8 -124°; C5-C7-C8-C9 -120°", "energy_above_the_lowest_kcal_per_mol": 1.19}
{"conformer": "3", "shape": "C2-C3-C4-C5 -126°; C4-C5-O6-H19 -163°; C4-C5-C7-C8 127°; C5-C7-C8-C9 -61°", "energy_above_the_lowest_kcal_per_mol": 1.50}

C=CO[C@H](C#CC)/C=C/CCO

{"conformer": "1", "shape": "C1-C2-O3-C4 2°; C2-O3-C4-C5 -72°; O3-C4-C8-C9 -118°; C8-C9-C10-C11 -105°; C9-C10-C11-O12 64°", "energy_above_the_lowest_kcal_per_mol": 0.00}
{"conformer": "2", "shape": "C1-C2-O3-C4 5°; C2-O3-C4-C5 -165°; O3-C4-C8-C9 -124°; C8-C9-C10-C11 -104°; C9-C10-C11-O12 63°", "energy_above_the_lowest_kcal_per_mol": 0.11}
{"conformer": "3", "shape": "C1-C2-O3-C4 2°; C2-O3-C4-C5 -72°; O3-C4-C8-C9 -120°; C8-C9-C10-C11 -123°; C9-C10-C11-O12 -64°", "energy_above_the_lowest_kcal_per_mol": 1.25}
{"conformer": "4", "shape": "C1-C2-O3-C4 -172°; C2-O3-C4-C5 -64°; O3-C4-C8-C9 0°; C8-C9-C10-C11 -105°; C9-C10-C11-O12 64°", "energy_above_the_lowest_kcal_per_mol": 1.39}
{"conformer": "5", "shape": "C1-C2-O3-C4 2°; C2-O3-C4-C5 -72°; O3-C4-C8-C9 -120°; C8-C9-C10-C11 -113°; C9-C10-C11-O12 -62°", "energy_above_the_lowest_kcal_per_mol": 1.56}

CC(C)(C)/C(C[SiH3])=N\O

{"conformer": "1", "shape": "C1-C2-C5-C6 0°; C2-C5-C6-Si7 180°; C5-N8-O9-H24 180°", "energy_above_the_lowest_kcal_per_mol": 0.00}
{"conformer": "2", "shape": "C1-C2-C5-C6 -6°; C2-C5-C6-Si7 -86°; C5-N8-O9-H24 -180°", "energy_above_the_lowest_kcal_per_mol": 1.16}